## Bond dissociation enthalpy by substituent (calculated, isolated molecules, 298.15 K, ±2 kJ/mol)

| substituent | molecule | product | bond dissociation enthalpy (kJ/mol) |
| --- | --- | --- | --- |
| trifluoromethyl | FC(F)(F)CCCCCC(F)(F)F | [CH2]CC(F)(F)F + [CH2]CCC(F)(F)F | 374 |
| ethyl | CCCCCCCC(F)(F)F | [CH2]CCCC + [CH2]CC(F)(F)F | 375 |
| acetoxy | CC(=O)OCCCCCC(F)(F)F | [CH2]CCOC(C)=O + [CH2]CC(F)(F)F | 376 |
| acetamido | CC(=O)NCCCCCC(F)(F)F | [CH2]CCNC(C)=O + [CH2]CC(F)(F)F | 376 |
| dimethylamino | CN(C)CCCCCC(F)(F)F | [CH2]CCN(C)C + [CH2]CC(F)(F)F | 376 |
| isopropyl | CC(C)CCCCCC(F)(F)F | [CH2]CCC(C)C + [CH2]CC(F)(F)F | 376 |
| amino | NCCCCCC(F)(F)F | [CH2]CCN + [CH2]CC(F)(F)F | 376 |
| mercapto | FC(F)(F)CCCCCS | [CH2]CC(F)(F)F + [CH2]CCS | 376 |
| methylsulfonyl | CS(=O)(=O)CCCCCC(F)(F)F | [CH2]CCS(C)(=O)=O + [CH2]CC(F)(F)F | 376 |
| acetyl | CC(=O)CCCCCC(F)(F)F | [CH2]CCC(C)=O + [CH2]CC(F)(F)F | 376 |
| benzyl | FC(F)(F)CCCCCCc1ccccc1 | [CH2]CC(F)(F)F + [CH2]CCCc1ccccc1 | 376 |
| chloro | FC(F)(F)CCCCCCl | [CH2]CC(F)(F)F + [CH2]CCCl | 377 |
| methyl | CCCCCCC(F)(F)F | [CH2]CCC + [CH2]CC(F)(F)F | 377 |
| methylthio | CSCCCCCC(F)(F)F | [CH2]CCSC + [CH2]CC(F)(F)F | 377 |
| H | CCCCCC(F)(F)F | [CH2]CC + [CH2]CC(F)(F)F | 377 |
| cyclopropyl | FC(F)(F)CCCCCC1CC1 | [CH2]CC(F)(F)F + [CH2]CCC1CC1 | 377 |
| aminomethyl | NCCCCCCC(F)(F)F | [CH2]CCCN + [CH2]CC(F)(F)F | 377 |
| formyl | O=CCCCCCC(F)(F)F | [CH2]CCC=O + [CH2]CC(F)(F)F | 377 |
| fluoro | FCCCCCC(F)(F)F | [CH2]CCF + [CH2]CC(F)(F)F | 377 |
| cyano | N#CCCCCCC(F)(F)F | [CH2]CCC#N + [CH2]CC(F)(F)F | 377 |
| methoxycarbonyl | COC(=O)CCCCCC(F)(F)F | [CH2]CCC(=O)OC + [CH2]CC(F)(F)F | 377 |
| vinyl | C=CCCCCCC(F)(F)F | [CH2]CCC=C + [CH2]CC(F)(F)F | 378 |
| bromo | FC(F)(F)CCCCCBr | [CH2]CC(F)(F)F + [CH2]CCBr | 378 |
| tert-butyl | CC(C)(C)CCCCCC(F)(F)F | [CH2]CCC(C)(C)C + [CH2]CC(F)(F)F | 378 |
| nitro | O=[N+]([O-])CCCCCC(F)(F)F | [CH2]CC[N+](=O)[O-] + [CH2]CC(F)(F)F | 378 |
| ethynyl | C#CCCCCCC(F)(F)F | C#CCC[CH2] + [CH2]CC(F)(F)F | 378 |
| hydroxymethyl | OCCCCCCC(F)(F)F | [CH2]CCCO + [CH2]CC(F)(F)F | 378 |
| hydroxy | OCCCCCC(F)(F)F | [CH2]CCO + [CH2]CC(F)(F)F | 378 |
| phenyl | FC(F)(F)CCCCCc1ccccc1 | [CH2]CC(F)(F)F + [CH2]CCc1ccccc1 | 378 |
| carboxy | O=C(O)CCCCCC(F)(F)F | [CH2]CCC(=O)O + [CH2]CC(F)(F)F | 378 |
| methoxy | COCCCCCC(F)(F)F | [CH2]CCOC + [CH2]CC(F)(F)F | 378 |
| carbamoyl | NC(=O)CCCCCC(F)(F)F | [CH2]CCC(N)=O + [CH2]CC(F)(F)F | 379 |

| substituent | molecule | product | bond dissociation enthalpy (kJ/mol) |
| --- | --- | --- | --- |
| tert-butyl | CC(C)(C)CNCCc1ccccc1 | CC(C)(C)C[N]CCc1ccccc1 + [H] | 393 |
| methyl | CCNCCc1ccccc1 | CC[N]CCc1ccccc1 + [H] | 393 |
| aminomethyl | NCCNCCc1ccccc1 | NCC[N]CCc1ccccc1 + [H] | 393 |
| isopropyl | CC(C)CNCCc1ccccc1 | CC(C)C[N]CCc1ccccc1 + [H] | 394 |
| ethyl | CCCNCCc1ccccc1 | CCC[N]CCc1ccccc1 + [H] | 394 |
| amino | NCNCCc1ccccc1 | NC[N]CCc1ccccc1 + [H] | 395 |
| methylsulfonyl | CS(=O)(=O)CNCCc1ccccc1 | CS(=O)(=O)C[N]CCc1ccccc1 + [H] | 396 |
| benzyl | c1ccc(CCNCCc2ccccc2)cc1 | c1ccc(CC[N]CCc2ccccc2)cc1 + [H] | 396 |
| H | CNCCc1ccccc1 | C[N]CCc1ccccc1 + [H] | 396 |
| cyclopropyl | c1ccc(CCNCC2CC2)cc1 | c1ccc(CC[N]CC2CC2)cc1 + [H] | 397 |
| acetamido | CC(=O)NCNCCc1ccccc1 | CC(=O)NC[N]CCc1ccccc1 + [H] | 397 |
| carboxy | O=C(O)CNCCc1ccccc1 | O=C(O)C[N]CCc1ccccc1 + [H] | 398 |
| hydroxymethyl | OCCNCCc1ccccc1 | OCC[N]CCc1ccccc1 + [H] | 398 |
| vinyl | C=CCNCCc1ccccc1 | C=CC[N]CCc1ccccc1 + [H] | 398 |
| formyl | O=CCNCCc1ccccc1 | O=CC[N]CCc1ccccc1 + [H] | 399 |
| phenyl | c1ccc(CCNCc2ccccc2)cc1 | c1ccc(CC[N]Cc2ccccc2)cc1 + [H] | 399 |
| carbamoyl | NC(=O)CNCCc1ccccc1 | NC(=O)C[N]CCc1ccccc1 + [H] | 399 |
| methylthio | CSCNCCc1ccccc1 | CSC[N]CCc1ccccc1 + [H] | 400 |
| mercapto | SCNCCc1ccccc1 | SC[N]CCc1ccccc1 + [H] | 401 |
| trifluoromethyl | FC(F)(F)CNCCc1ccccc1 | FC(F)(F)C[N]CCc1ccccc1 + [H] | 401 |
| hydroxy | OCNCCc1ccccc1 | OC[N]CCc1ccccc1 + [H] | 403 |
| acetyl | CC(=O)CNCCc1ccccc1 | CC(=O)C[N]CCc1ccccc1 + [H] | 404 |
| methoxycarbonyl | COC(=O)CNCCc1ccccc1 | COC(=O)C[N]CCc1ccccc1 + [H] | 405 |
| dimethylamino | CN(C)CNCCc1ccccc1 | CN(C)C[N]CCc1ccccc1 + [H] | 405 |
| ethynyl | C#CCNCCc1ccccc1 | C#CC[N]CCc1ccccc1 + [H] | 406 |
| methoxy | COCNCCc1ccccc1 | COC[N]CCc1ccccc1 + [H] | 408 |
| cyano | N#CCNCCc1ccccc1 | N#CC[N]CCc1ccccc1 + [H] | 409 |
| acetoxy | CC(=O)OCNCCc1ccccc1 | CC(=O)OC[N]CCc1ccccc1 + [H] | 417 |
| fluoro | FCNCCc1ccccc1 | FC[N]CCc1ccccc1 + [H] | 419 |
| chloro | ClCNCCc1ccccc1 | ClC[N]CCc1ccccc1 + [H] | 419 |
| bromo | BrCNCCc1ccccc1 | BrC[N]CCc1ccccc1 + [H] | 420 |
| nitro | O=[N+]([O-])CNCCc1ccccc1 | O=[N+]([O-])C[N]CCc1ccccc1 + [H] | 424 |

| substituent | molecule | product | bond dissociation enthalpy (kJ/mol) |
| --- | --- | --- | --- |
| dimethylphosphino | CP(C)COC(=N)CP(C)C | CP(C)[CH]OC(=N)CP(C)C + [H] | 387 |
| cyclopropyl | CP(C)COC(=N)CC1CC1 | CP(C)[CH]OC(=N)CC1CC1 + [H] | 393 |
| 4-methoxyphenyl | COc1ccc(CC(=N)OCP(C)C)cc1 | COc1ccc(CC(=N)O[CH]P(C)C)cc1 + [H] | 396 |
| H | CC(=N)OCP(C)C | CC(=N)O[CH]P(C)C + [H] | 397 |
| vinyl | C=CCC(=N)OCP(C)C | C=CCC(=N)O[CH]P(C)C + [H] | 397 |
| phenyl | CP(C)COC(=N)Cc1ccccc1 | CP(C)[CH]OC(=N)Cc1ccccc1 + [H] | 397 |
| bromo | CP(C)COC(=N)CBr | CP(C)[CH]OC(=N)CBr + [H] | 398 |
| acetamido | CC(=O)NCC(=N)OCP(C)C | CC(=O)NCC(=N)O[CH]P(C)C + [H] | 398 |